**Geometry, computed (gas phase, Å, at the energy minimum)**

19
C6H8F3NO
H -1.69 0.95 1.73
C -0.56 0.35 0.00
N 0.75 0.19 -0.56
H 2.22 1.19 -1.65
F -0.82 -0.66 3.53
F 0.43 -1.51 2.00
H 0.59 1.39 -2.32
C 1.16 1.31 -1.39
C -1.59 0.38 -0.83
H 0.36 -1.17 -2.16
H 1.05 2.24 -0.83
C -0.74 0.48 1.48
H 0.06 1.10 1.89
C 0.95 -1.08 -1.24
F -1.72 -1.64 1.84
H 2.01 -1.18 -1.50
H 0.68 -1.90 -0.57
O -2.43 0.40 -1.63
C -0.71 -0.84 2.21
SMILES: CN(C)C(=C=O)CC(F)(F)F

18
C5H10N2O
C -1.73 0.39 -0.59
H -2.68 0.18 -0.10
C 0.64 0.12 -0.33
H 2.13 0.53 1.92
C 1.31 -0.56 -1.25
H 2.17 1.61 -0.19
O 1.93 -1.21 -1.99
H -1.56 1.47 -0.56
H -1.80 0.08 -1.64
H -0.84 -2.14 -0.95
C 1.23 1.36 0.30
C -0.85 -1.74 0.07
H -1.81 -1.98 0.51
H 0.59 0.95 2.17
N -0.66 -0.30 0.11
H 0.55 2.20 0.13
H -0.06 -2.22 0.65
N 1.45 1.25 1.73
SMILES: CN(C)C(=C=O)CN

20
C6H8F3NO2
H -1.69 0.66 2.37
C -0.00 -0.47 0.70
C 0.21 -1.39 -2.78
H 1.48 1.89 0.92
F -0.99 -0.97 -3.19
N -0.40 0.90 0.75
C -0.89 1.32 2.05
H -0.11 1.34 2.82
C -0.32 -1.29 -0.49
C 0.69 -0.98 1.70
C 0.62 1.82 0.24
O 0.56 -0.89 -1.58
H 0.96 1.48 -0.73
O 1.22 -1.39 2.66
H -1.35 -1.11 -0.79
F 1.11 -0.99 -3.67
F 0.17 -2.73 -2.79
H -0.17 -2.35 -0.30
H -1.29 2.33 1.96
H 0.18 2.81 0.14
SMILES: CN(C)C(=C=O)COC(F)(F)F